# Conformers, computed (gas phase, atoms numbered as in the SMILES, hydrogens last, from a machine-learned potential, ±0.1 kcal/mol)

## CC(=O)N[C@@H]1C[C@@]1(OC[C@@H]1C[C@H]2CNCC[C@H]2S1)OC(C)C

conformer,shape,energy above the lowest (kcal/mol)
1,C1-C2-N4-C5 178°; C2-N4-C5-C6 -104°; C6-C7-O8-C9 74°; C7-O8-C9-C10 -162°; O8-C9-C10-C11 180°; C11 on C12 equatorial; S18 on C17 axial,0.00
2,C1-C2-N4-C5 -170°; C2-N4-C5-C6 151°; C6-C7-O8-C9 71°; C7-O8-C9-C10 -152°; O8-C9-C10-C11 177°; C11 on C12 axial; S18 on C17 equatorial,0.62
3,C1-C2-N4-C5 -176°; C2-N4-C5-C6 150°; C6-C7-O8-C9 78°; C7-O8-C9-C10 -174°; O8-C9-C10-C11 -66°; C11 on C12 equatorial; S18 on C17 axial,0.75
4,C1-C2-N4-C5 -4°; C2-N4-C5-C6 144°; C6-C7-O8-C9 73°; C7-O8-C9-C10 174°; O8-C9-C10-C11 -69°; C11 on C12 axial; S18 on C17 equatorial,2.50
5,C1-C2-N4-C5 179°; C2-N4-C5-C6 -128°; C6-C7-O8-C9 -148°; C7-O8-C9-C10 162°; O8-C9-C10-C11 54°; C11 on C12 equatorial; S18 on C17 axial,2.55

## CC(=O)N[C@@H]1C[C@@]1(OC[C@H]1C[C@@H]2CNCC[C@@H]2S1)OC(C)C

conformer,shape,energy above the lowest (kcal/mol)
1,C1-C2-N4-C5 -175°; C2-N4-C5-C6 -136°; C6-C7-O8-C9 -151°; C7-O8-C9-C10 165°; O8-C9-C10-C11 -175°; C11 on C12 axial; S18 on C17 equatorial,0.00
2,C1-C2-N4-C5 10°; C2-N4-C5-C6 141°; C6-C7-O8-C9 69°; C7-O8-C9-C10 -144°; O8-C9-C10-C11 -55°; C11 on C12 axial; S18 on C17 equatorial,1.30
3,C1-C2-N4-C5 -177°; C2-N4-C5-C6 -106°; C6-C7-O8-C9 78°; C7-O8-C9-C10 177°; O8-C9-C10-C11 -178°; C11 on C12 axial; S18 on C17 equatorial,2.48
4,C1-C2-N4-C5 13°; C2-N4-C5-C6 158°; C6-C7-O8-C9 -153°; C7-O8-C9-C10 143°; O8-C9-C10-C11 64°; C11 on C12 axial; S18 on C17 equatorial,4.27
5,C1-C2-N4-C5 -178°; C2-N4-C5-C6 170°; C6-C7-O8-C9 -153°; C7-O8-C9-C10 168°; O8-C9-C10-C11 68°; C11 on C12 axial; S18 on C17 equatorial,5.24

## CC(=O)N[C@@H]1C[C@]1(OC[C@@H]1C[C@@H]2CNCC[C@H]2S1)OC(C)C

conformer,shape,energy above the lowest (kcal/mol)
1,C1-C2-N4-C5 177°; C2-N4-C5-C6 165°; C6-C7-O8-C9 -73°; C7-O8-C9-C10 150°; O8-C9-C10-C11 55°; C11 on C12 equatorial; S18 on C17 equatorial,0.00
2,C1-C2-N4-C5 -179°; C2-N4-C5-C6 -101°; C6-C7-O8-C9 145°; C7-O8-C9-C10 -162°; O8-C9-C10-C11 -178°; C11 on C12 equatorial; S18 on C17 equatorial,0.21
3,C1-C2-N4-C5 -7°; C2-N4-C5-C6 -81°; C6-C7-O8-C9 148°; C7-O8-C9-C10 -153°; O8-C9-C10-C11 -176°; C11 on C12 equatorial; S18 on C17 equatorial,0.94
4,C1-C2-N4-C5 -171°; C2-N4-C5-C6 -149°; C6-C7-O8-C9 156°; C7-O8-C9-C10 -72°; O8-C9-C10-C11 -61°; C11 on C12 equatorial; S18 on C17 equatorial,1.07
5,C1-C2-N4-C5 16°; C2-N4-C5-C6 168°; C6-C7-O8-C9 -76°; C7-O8-C9-C10 173°; O8-C9-C10-C11 -178°; C11 on C12 equatorial; S18 on C17 equatorial,2.41

## CCN(Cc1nc2cnsc2nc1OCO)c1c[nH]nn1

conformer,shape,energy above the lowest (kcal/mol)
1,C1-C2-N3-C4 70°; C2-N3-C4-C5 134°; N3-C4-C5-N6 109°; N12-C13-O14-C15 -6°; C13-O14-C15-O16 70°; hydrogen bond O16-H···N12 2.22 Å,0.00
2,C1-C2-N3-C4 -92°; C2-N3-C4-C5 57°; N3-C4-C5-N6 -110°; N12-C13-O14-C15 -2°; C13-O14-C15-O16 68°; hydrogen bond O16-H···N12 2.24 Å,1.30
3,C1-C2-N3-C4 119°; C2-N3-C4-C5 -69°; N3-C4-C5-N6 102°; N12-C13-O14-C15 -5°; C13-O14-C15-O16 69°; hydrogen bond O16-H···N12 2.22 Å,1.86
4,C1-C2-N3-C4 -81°; C2-N3-C4-C5 94°; N3-C4-C5-N6 -5°; N12-C13-O14-C15 -3°; C13-O14-C15-O16 69°; hydrogen bond O16-H···N12 2.22 Å,2.04

## CC#C[C@@H]1C(=O)OC[C@@H]1C#N

conformer,shape,energy above the lowest (kcal/mol)
1,differs in other angles,0.00
2,differs in other angles,0.05
3,differs in other angles,1.14

## CC#C[C@@H]1C(=O)OC[C@H]1C#N

conformer,shape,energy above the lowest (kcal/mol)
1,differs in other angles,0.00
2,differs in other angles,0.61